Acidities (calculated, isolated molecules, 298.15 K, ±0.5 kcal/mol):

CC(=O)NC1COC(C)C1

{"ion_formed": "CC(=O)[N-]C1COC(C)C1", "atom": "N", "deprotonation_enthalpy_kcal_per_mol": 355.0}
{"ion_formed": "[CH2-]C(=O)NC1COC(C)C1", "atom": "C", "deprotonation_enthalpy_kcal_per_mol": 373.7}

CC(=O)NC1COC(CO)C1

{"ion_formed": "CC(=O)[N-]C1COC(CO)C1", "atom": "N", "deprotonation_enthalpy_kcal_per_mol": 353.6}
{"ion_formed": "[CH2-]C(=O)NC1COC(CO)C1", "atom": "C", "deprotonation_enthalpy_kcal_per_mol": 372.5}